**Computed bond strengths (gas phase, 298.15 K, machine-learned potential, ±0.02 eV)**

C#CC1CCCCCC1

| bond | radicals formed | bond dissociation enthalpy (eV) |
| --- | --- | --- |
| C-C | [C]#C + [CH]1CCCCCC1 | 5.257 |
| C-H | [C]#CC1CCCCCC1 + hydrogen atom, [H] | 5.753 |
| C-H | C#C[C]1CCCCCC1 + hydrogen atom, [H] | 3.637 |
| C-H | C#CC1[CH]CCCCC1 + hydrogen atom, [H] | 4.198 |
| C-H | C#CC1C[CH]CCCC1 + hydrogen atom, [H] | 4.151 |
| C-H | C#CC1CC[CH]CCC1 + hydrogen atom, [H] | 4.147 |

C#CC1CCCCS1

| bond | radicals formed | bond dissociation enthalpy (eV) |
| --- | --- | --- |
| C-C | [C]#C + [CH]1CCCCS1 | 5.080 |
| C-H | [C]#CC1CCCCS1 + hydrogen atom, [H] | 5.728 |
| C-H | C#C[C]1CCCCS1 + hydrogen atom, [H] | 3.627 |
| C-H | C#CC1[CH]CCCS1 + hydrogen atom, [H] | 4.293 |
| C-H | C#CC1C[CH]CCS1 + hydrogen atom, [H] | 4.314 |
| C-H | C#CC1CC[CH]CS1 + hydrogen atom, [H] | 4.263 |
| C-H | C#CC1CCC[CH]S1 + hydrogen atom, [H] | 4.076 |

C#CC1CCCN1

| bond | radicals formed | bond dissociation enthalpy (eV) |
| --- | --- | --- |
| C-C | [C]#C + [CH]1CCCN1 | 5.031 |
| C-H | [C]#CC1CCCN1 + hydrogen atom, [H] | 5.721 |
| C-H | C#C[C]1CCCN1 + hydrogen atom, [H] | 3.421 |
| C-H | C#CC1[CH]CCN1 + hydrogen atom, [H] | 4.272 |
| C-H | C#CC1C[CH]CN1 + hydrogen atom, [H] | 4.229 |
| C-H | C#CC1CC[CH]N1 + hydrogen atom, [H] | 3.963 |
| N-H | C#CC1CCC[N]1 + hydrogen atom, [H] | 4.072 |